Calculated conformers of C[C@@H]1CO[C@@H]2CCN[C@@H]2[C@H]1NC(=O)OB(O)c1nnc(Br)s1 (isolated molecules, atoms numbered as in the SMILES, hydrogens last, ±0.004 eV):

conformer	shape	relative energy (eV)
1	C9-C10-N11-C12 -101°; C10-N11-C12-O13 -14°; N11-C12-O14-B15 179°; C12-O14-B15-O16 -1°; O14-B15-O16-H38 0°; hydrogen bond O16-H···O13 1.82 Å	0.000
2	C9-C10-N11-C12 66°; C10-N11-C12-O13 6°; N11-C12-O14-B15 -180°; C12-O14-B15-O16 0°; O14-B15-O16-H38 0°; hydrogen bond O16-H···O13 1.84 Å	0.033
3	C9-C10-N11-C12 66°; C10-N11-C12-O13 -176°; N11-C12-O14-B15 178°; C12-O14-B15-O16 -1°; O14-B15-O16-H38 1°; hydrogen bond O16-H···O13 1.84 Å	0.110
4	C9-C10-N11-C12 46°; C10-N11-C12-O13 -4°; N11-C12-O14-B15 179°; C12-O14-B15-O16 0°; O14-B15-O16-H38 0°; hydrogen bond O16-H···O13 1.84 Å	0.121